Computed conformers (gas phase, atoms numbered as in the SMILES, hydrogens last, ±0.1 kcal/mol)

**O=C(NCC(F)(F)F)c1ncon1**

| conformer | shape | energy above the lowest (kcal/mol) |
| --- | --- | --- |
| 1 | O1-C2-N3-C4 -2°; C2-N3-C4-C5 -107°; N3-C4-C5-F6 -60°; O1-C2-C9-N10 180° | 0.00 |
| 2 | O1-C2-N3-C4 -1°; C2-N3-C4-C5 -107°; N3-C4-C5-F6 60°; O1-C2-C9-N10 2° | 0.58 |
| 3 | O1-C2-N3-C4 165°; C2-N3-C4-C5 -82°; N3-C4-C5-F6 -179°; O1-C2-C9-N10 -31° | 5.39 |
| 4 | O1-C2-N3-C4 174°; C2-N3-C4-C5 -101°; N3-C4-C5-F6 60°; O1-C2-C9-N10 20° | 6.28 |

**O=C(NC[C@H](Nc1cn[nH]n1)c1nnco1)NC1CCNNCC1**

| conformer | shape | energy above the lowest (kcal/mol) |
| --- | --- | --- |
| 1 | O1-C2-N3-C4 -4°; C2-N3-C4-C5 -69°; N3-C4-C5-N6 -50°; C4-C5-N6-C7 -44°; C5-N6-C7-C8 -42° | 0.00 |
| 2 | O1-C2-N3-C4 9°; C2-N3-C4-C5 69°; N3-C4-C5-N6 -174°; C4-C5-N6-C7 -55°; C5-N6-C7-C8 -35° | 1.95 |
| 3 | O1-C2-N3-C4 11°; C2-N3-C4-C5 -179°; N3-C4-C5-N6 -61°; C4-C5-N6-C7 174°; C5-N6-C7-C8 -20° | 2.94 |
| 4 | O1-C2-N3-C4 -153°; C2-N3-C4-C5 -109°; N3-C4-C5-N6 52°; C4-C5-N6-C7 173°; C5-N6-C7-C8 -21° | 3.15 |
| 5 | O1-C2-N3-C4 -10°; C2-N3-C4-C5 -62°; N3-C4-C5-N6 -47°; C4-C5-N6-C7 -75°; C5-N6-C7-C8 -160° | 3.18 |

**O=C(NC[C@]1(Cl)COSC1)[C@H]1CCCS1**

| conformer | shape | energy above the lowest (kcal/mol) |
| --- | --- | --- |
| 1 | O1-C2-N3-C4 1°; C2-N3-C4-C5 -103°; N3-C4-C5-Cl6 -60°; O1-C2-C11-C12 60° | 0.00 |
| 2 | O1-C2-N3-C4 -4°; C2-N3-C4-C5 -95°; N3-C4-C5-Cl6 178°; O1-C2-C11-C12 71° | 0.38 |
| 3 | O1-C2-N3-C4 2°; C2-N3-C4-C5 -97°; N3-C4-C5-Cl6 -175°; O1-C2-C11-C12 58° | 0.42 |
| 4 | O1-C2-N3-C4 0°; C2-N3-C4-C5 -103°; N3-C4-C5-Cl6 -60°; O1-C2-C11-C12 77° | 0.93 |
| 5 | O1-C2-N3-C4 2°; C2-N3-C4-C5 109°; N3-C4-C5-Cl6 -62°; O1-C2-C11-C12 77° | 3.22 |

**O=C(NC[C@]1(Cl)COSC1)[C@@H]1CCCS1**

| conformer | shape | energy above the lowest (kcal/mol) |
| --- | --- | --- |
| 1 | O1-C2-N3-C4 3°; C2-N3-C4-C5 87°; N3-C4-C5-Cl6 56°; O1-C2-C11-C12 -64° | 0.00 |
| 2 | O1-C2-N3-C4 0°; C2-N3-C4-C5 101°; N3-C4-C5-Cl6 53°; O1-C2-C11-C12 -62° | 0.46 |
| 3 | O1-C2-N3-C4 2°; C2-N3-C4-C5 -106°; N3-C4-C5-Cl6 -60°; O1-C2-C11-C12 -80° | 1.33 |
| 4 | O1-C2-N3-C4 0°; C2-N3-C4-C5 102°; N3-C4-C5-Cl6 55°; O1-C2-C11-C12 -77° | 1.39 |
| 5 | O1-C2-N3-C4 -9°; C2-N3-C4-C5 -90°; N3-C4-C5-Cl6 179°; O1-C2-C11-C12 -81° | 1.97 |

**O=C(NCC1CCCCC1)N[C@H]1Cc2cncnc2C1**

| conformer | shape | energy above the lowest (kcal/mol) |
| --- | --- | --- |
| 1 | O1-C2-N3-C4 174°; C2-N3-C4-C5 99°; N3-C4-C5-C6 58°; O1-C2-N11-C12 17°; C2-N11-C12-C13 65°; C4 on C5 equatorial | 0.00 |
| 2 | O1-C2-N3-C4 -11°; C2-N3-C4-C5 -76°; N3-C4-C5-C6 -63°; O1-C2-N11-C12 -13°; C2-N11-C12-C13 173°; C4 on C5 equatorial | 0.45 |
| 3 | O1-C2-N3-C4 11°; C2-N3-C4-C5 -154°; N3-C4-C5-C6 64°; O1-C2-N11-C12 8°; C2-N11-C12-C13 69°; C4 on C5 equatorial | 1.90 |
| 4 | O1-C2-N3-C4 -11°; C2-N3-C4-C5 -75°; N3-C4-C5-C6 -61°; O1-C2-N11-C12 -155°; C2-N11-C12-C13 62°; C4 on C5 equatorial | 2.16 |
| 5 | O1-C2-N3-C4 9°; C2-N3-C4-C5 74°; N3-C4-C5-C6 60°; O1-C2-N11-C12 11°; C2-N11-C12-C13 66°; C4 on C5 axial | 2.34 |

**O=C(NC[C@H]1CCCc2ncnnc21)n1nnc(C#CO)n1**

| conformer | shape | energy above the lowest (kcal/mol) |
| --- | --- | --- |
| 1 | O1-C2-N3-C4 -1°; C2-N3-C4-C5 98°; N3-C4-C5-C6 -70°; O1-C2-N15-N16 1° | 0.00 |
| 2 | O1-C2-N3-C4 0°; C2-N3-C4-C5 97°; N3-C4-C5-C6 -70°; O1-C2-N15-N16 -179° | 0.37 |
| 3 | O1-C2-N3-C4 -7°; C2-N3-C4-C5 -97°; N3-C4-C5-C6 163°; O1-C2-N15-N16 -2° | 0.41 |
| 4 | O1-C2-N3-C4 -7°; C2-N3-C4-C5 -91°; N3-C4-C5-C6 162°; O1-C2-N15-N16 179° | 0.68 |